Computed positions (Å) and forces (eV/Å, ±0.009), a distorted molecule. Atoms in the order of the SMILES, hydrogens last

CS/C=C/c1cccc(CF)c1

Energy above the relaxed shape: 1.226 eV

Positions:
C1 4.476 0.942 0.657
S2 3.351 2.114 0.196
C3 1.951 1.148 0.013
C4 0.599 1.606 0.197
C5 -0.601 0.757 -0.097
C6 -1.825 1.477 -0.248
C7 -3.081 0.741 -0.298
C8 -2.993 -0.558 -0.319
C9 -1.799 -1.276 -0.235
C10 -1.759 -2.821 -0.337
F11 -0.572 -3.363 -0.013
C12 -0.577 -0.604 -0.154
H13 4.545 0.063 0.032
H14 5.443 1.464 0.658
H15 4.377 0.524 1.610
H16 2.059 0.075 -0.134
H17 0.441 2.647 0.305
H18 -1.905 2.568 -0.103
H19 -3.965 1.268 -0.400
H20 -3.889 -1.169 -0.481
H21 -2.557 -3.196 0.338
H22 -1.993 -3.079 -1.411
H23 0.360 -1.159 -0.046

Forces:
C1 2.747 -1.103 -0.188
S2 -1.603 1.793 -0.770
C3 -4.483 0.462 1.033
C4 3.248 -2.462 -1.708
C5 -0.065 3.824 0.298
C6 -1.226 -1.053 1.055
C7 3.921 4.177 -0.250
C8 -0.975 -5.263 -0.405
C9 1.915 -0.865 -0.261
C10 -2.386 1.378 -0.983
F11 0.813 -0.134 0.327
C12 -0.573 -1.701 0.293
H13 0.019 0.065 -0.765
H14 -0.110 -0.350 -0.136
H15 -0.554 -0.195 1.791
H16 0.367 0.193 -0.149
H17 -0.216 0.889 0.339
H18 0.480 -0.659 -0.309
H19 -1.619 0.815 -0.075
H20 0.098 0.225 0.296
H21 0.525 -0.184 -0.462
H22 0.158 -0.017 1.116
H23 -0.482 0.164 -0.086